# Conformers, calculated (isolated molecules, atoms numbered as in the SMILES, hydrogens last, from a machine-learned potential, ±0.1 kcal/mol)

## CCC(=N)C[C@@H]1CO1

conformer: shape | ΔE (kcal/mol)
1: C1-C2-C3-N4 3°; C2-C3-C5-C6 91°; C3-C5-C6-C7 39° | 0.00
2: C1-C2-C3-N4 -4°; C2-C3-C5-C6 163°; C3-C5-C6-C7 147° | 0.71
3: C1-C2-C3-N4 108°; C2-C3-C5-C6 -78°; C3-C5-C6-C7 147° | 0.72
4: C1-C2-C3-N4 -103°; C2-C3-C5-C6 90°; C3-C5-C6-C7 38° | 1.12
5: C1-C2-C3-N4 118°; C2-C3-C5-C6 -58°; C3-C5-C6-C7 151° | 1.34

## FC(F)[C@@H]1C[C@@H]1/C=C\C1CCC1

1: F1-C2-C4-C5 -85°; C5-C6-C7-C8 174°; C7-C8-C9-C10 -130° | 0.00
2: F1-C2-C4-C5 -87°; C5-C6-C7-C8 49°; C7-C8-C9-C10 -121° | 0.11
3: F1-C2-C4-C5 -86°; C5-C6-C7-C8 169°; C7-C8-C9-C10 130° | 1.06
4: F1-C2-C4-C5 156°; C5-C6-C7-C8 47°; C7-C8-C9-C10 148° | 1.25
5: F1-C2-C4-C5 143°; C5-C6-C7-C8 162°; C7-C8-C9-C10 175° | 1.61

## FC(F)[C@@H]1C[C@H]1/C=C/C1CCC1

1: F1-C2-C4-C5 -84°; C5-C6-C7-C8 -147°; C7-C8-C9-C10 129° | 0.00
2: F1-C2-C4-C5 34°; C5-C6-C7-C8 -21°; C7-C8-C9-C10 -127° | 0.96
3: F1-C2-C4-C5 35°; C5-C6-C7-C8 93°; C7-C8-C9-C10 -128° | 1.05
4: F1-C2-C4-C5 156°; C5-C6-C7-C8 97°; C7-C8-C9-C10 117° | 1.49
5: F1-C2-C4-C5 35°; C5-C6-C7-C8 35°; C7-C8-C9-C10 53° | 3.79

## CC(C)(C)COC(=O)NCC1CC1

1: C1-C2-C5-O6 -180°; C2-C5-O6-C7 103°; C5-O6-C7-O8 4°; O6-C7-N9-C10 169°; C7-N9-C10-C11 -88° | 0.00
2: C1-C2-C5-O6 -62°; C2-C5-O6-C7 104°; C5-O6-C7-O8 2°; O6-C7-N9-C10 168°; C7-N9-C10-C11 -82° | 0.29
3: C1-C2-C5-O6 61°; C2-C5-O6-C7 -176°; C5-O6-C7-O8 -1°; O6-C7-N9-C10 171°; C7-N9-C10-C11 -88° | 0.31
4: C1-C2-C5-O6 61°; C2-C5-O6-C7 -180°; C5-O6-C7-O8 2°; O6-C7-N9-C10 -168°; C7-N9-C10-C11 85° | 0.42
5: C1-C2-C5-O6 -179°; C2-C5-O6-C7 -180°; C5-O6-C7-O8 -1°; O6-C7-N9-C10 171°; C7-N9-C10-C11 167° | 0.63

## CSc1cc(CN)ccn1

1: C1-S2-C3-C4 180°; C4-C5-C6-N7 -144°; C5-C6-N7-H17 -174° | 0.00
2: C1-S2-C3-C4 -179°; C4-C5-C6-N7 -21°; C5-C6-N7-H17 173° | 0.01
3: C1-S2-C3-C4 -180°; C4-C5-C6-N7 95°; C5-C6-N7-H17 -57° | 0.25

## N#CC(=O)/C=C/[C@@H](O)[C@@H]1CO1

1: C2-C3-C5-C6 0°; C5-C6-C7-O8 -2°; C6-C7-O8-H15 163°; C6-C7-C9-C10 -88°; hydrogen bond O8-H···O11 2.17 Å | 0.00
2: C2-C3-C5-C6 -1°; C5-C6-C7-O8 136°; C6-C7-O8-H15 159°; C6-C7-C9-C10 -84°; hydrogen bond O8-H···O11 2.15 Å | 1.27
3: C2-C3-C5-C6 -179°; C5-C6-C7-O8 -1°; C6-C7-O8-H15 164°; C6-C7-C9-C10 -89°; hydrogen bond O8-H···O11 2.18 Å | 1.71
4: C2-C3-C5-C6 0°; C5-C6-C7-O8 0°; C6-C7-O8-H15 -178°; C6-C7-C9-C10 142° | 2.38
5: C2-C3-C5-C6 1°; C5-C6-C7-O8 -131°; C6-C7-O8-H15 171°; C6-C7-C9-C10 -89°; hydrogen bond O8-H···O11 2.22 Å | 2.46